## Bonds broken and formed (computed, gas phase, 298.15 K, bond dissociation enthalpies in kJ/mol, from a machine-learned potential, ±2 kJ/mol)

NCCC=CC(=O)CN + chloromethane, CCl -> CCC(=O)C=CCCN + NCl
Broken: C-N in NCCC=CC(=O)CN 339, C-Cl in chloromethane, CCl 350
Formed: C-C in CCC(=O)C=CCCN 355, N-Cl in NCl 256
ΔH = 689 - 611 = 78 kJ/mol